## Bonds broken and formed, calculated (gas phase, 298.15 K, bond dissociation enthalpies in kcal/mol, ±0.5 kcal/mol)

NCCC=CC(=O)CO + Br -> NCBr + CC=CC(=O)CO; broken C-C in NCCC=CC(=O)CO 65.6, Br-H in Br 87.2; formed C-Br in NCBr 68.1, C-H in CC=CC(=O)CO 85.0; ΔH 152.8 - 153.1 = -0.3 kcal/mol

O=C(C=CCCO)CO + Cl -> OCCl + O=CC=CCCO; broken C-C in O=C(C=CCCO)CO 82.4, Cl-H in Cl 103.0; formed C-Cl in OCCl 83.2, C-H in O=CC=CCCO 90.3; ΔH 185.4 - 173.5 = 11.9 kcal/mol